## Dissociation curves (calculated, isolated molecules, molecules kept rigid in the shapes that they have in contact, zero with the same shapes far apart, from a machine-learned potential, ±0.4 kJ/mol)

### CC(C)N1CC1 and CC=O, N···C

distance (Å)  energy (kJ/mol)
2.64          -11.4
2.84          -18.4
3.04          -20.0
3.24          -19.0
3.44          -16.9
3.74          -13.4
4.04          -10.2
4.54          -6.4
5.04          -4.0
6.04          -1.7
7.04          -0.9
9.04          -0.3

### Br/C=C/Br and c1ccsc1, Br···S

distance (Å)  energy (kJ/mol)
3.86          -10.2
4.06          -16.7
4.26          -18.2
4.46          -17.3
4.66          -15.4
4.96          -12.3
5.26          -9.4
5.76          -5.9
6.26          -3.8
7.26          -1.6
8.26          -0.8
10.26         -0.2

### C=C[C@@H]1C[C@@H]1N and C1CO1, H···O

distance (Å)  energy (kJ/mol)
1.72          -9.8
1.92          -22.2
2.12          -24.9
2.32          -23.4
2.52          -20.4
2.82          -15.7
3.12          -11.7
3.62          -7.1
4.12          -4.5
5.12          -1.9
6.12          -1.0
8.12          -0.3

### O=C(O)[C@@H](F)Cl and CC(N)=O, H···O

distance (Å)  energy (kJ/mol)
1.18          -15.5
1.38          -74.1
1.58          -86.0
1.78          -80.1
1.98          -68.6
2.28          -51.0
2.58          -37.0
3.08          -22.0
3.58          -13.7
4.58          -6.2
5.58          -3.2
7.58          -1.2

### N#CCN and O, C···O

distance (Å)  energy (kJ/mol)
2.61          -15.8
2.81          -26.1
3.01          -28.5
3.21          -27.1
3.41          -24.2
3.71          -19.1
4.01          -14.6
4.51          -9.1
5.01          -5.8
6.01          -2.6
7.01          -1.4
9.01          -0.5

### C[SiH2]C(F)F and CO, Si···O

distance (Å)  energy (kJ/mol)
2.78          -11.1
2.98          -17.2
3.18          -18.7
3.38          -17.8
3.58          -15.9
3.88          -12.6
4.18          -9.7
4.68          -6.2
5.18          -4.0
6.18          -1.8
7.18          -0.9
9.18          -0.3